## Car of single atoms of S, S26, calculated

Start (Å):
S (-6.51, -0.06, -0.03); S (-4.56, -0.02, 0.04); S (-2.70, 0.01, 0.01); S (-0.88, 0.01, 0.01); S (1.22, 0.05, -0.11); S (3.06, 0.04, -0.04); S (5.00, 0.10, 0.00); S (6.43, 0.21, 0.01); S (6.47, 2.46, -0.05); S (4.88, 2.57, 0.00); S (3.26, 2.78, 0.04); S (2.25, 4.51, -0.06); S (0.78, 5.22, -0.02); S (-1.09, 5.17, -0.02); S (-2.75, 4.76, 0.06); S (-3.70, 2.99, -0.04); S (-5.17, 2.51, -0.05); S (-6.47, 1.79, 0.05); S (-2.13, -2.01, -0.01); S (-5.70, -1.89, 0.01); S (-4.80, -3.50, -0.03); S (-2.86, -3.48, 0.00); S (5.69, -1.83, -0.02); S (2.02, -1.92, 0.01); S (3.01, -3.58, -0.02); S (4.89, -3.62, 0.01)

Relaxed: S7, 4 S4 and S3
Energy released: 60.7 eV, ±2%

Heated to 2200 K, 1.5 ps at each temperature: 2 S4, 2 S3 and 6 S2

---

## Cube of single atoms of C, Cl and Mg, C6Cl6Mg7

Start (Å):
Cl (0.02, -0.03, -0.04); Mg (2.30, -0.00, -0.08); Mg (4.47, -0.00, 0.01); Cl (4.86, 2.01, 0.02); C (4.83, 4.34, -0.04); C (3.10, 4.78, -0.07); C (0.76, 4.74, 0.07); Cl (-0.02, 3.27, -0.07); Mg (-0.14, 0.01, 3.51); Mg (3.25, -0.02, 4.66); C (4.80, 0.78, 4.81); Cl (4.87, 3.06, 4.70); Cl (4.25, 4.77, 4.81); Mg (1.96, 4.81, 4.85); C (0.06, 4.53, 4.79); Mg (-0.03, 2.27, 4.82); C (4.72, -0.04, 2.39); Mg (4.78, 4.77, 2.37); Cl (-0.01, 4.84, 2.42)

Relaxed: C6Cl6Mg7
Energy released: 35.0 eV, ±2%

Relaxed positions (Å):
Cl -1.82 1.64 1.08
Mg 0.42 1.22 0.58
Mg 5.32 2.21 1.66
Cl 6.34 4.10 2.59
C 3.56 3.10 1.05
C 2.92 2.30 0.25
C 2.13 1.55 -0.54
Cl 2.47 -0.27 -0.16
Mg -0.54 2.59 2.98
Mg 2.47 1.82 2.67
C 5.50 0.13 2.94
Cl 6.88 -0.77 3.03
Cl 2.57 6.48 2.61
Mg 1.18 5.04 3.96
C -0.80 4.50 3.79
Mg -1.35 4.18 5.65
C 4.40 0.71 2.97
Mg 4.00 4.66 2.36
Cl 3.18 3.70 4.48

---

## Heart of single atoms of Cl and Na, Na10Cl10

Start (Å):
Cl (-0.11, 3.08, 0.13); Na (1.37, 5.53, 0.00); Cl (3.80, 7.14, 0.03); Na (6.55, 6.90, 0.00); Cl (8.85, 4.98, 0.07); Na (9.59, 2.19, 0.07); Cl (8.64, -0.43, -0.05); Na (6.87, -2.74, -0.03); Cl (4.73, -4.81, -0.05); Na (2.51, -6.77, -0.01); Cl (0.58, -9.02, 0.05); Na (-2.49, -6.77, -0.06); Cl (-4.66, -4.64, -0.12); Na (-6.92, -2.83, 0.04); Cl (-8.63, -0.43, -0.04); Na (-9.62, 2.21, 0.04); Cl (-8.80, 5.10, 0.01); Na (-6.64, 6.80, -0.05); Cl (-3.81, 6.96, 0.04); Na (-1.34, 5.66, -0.07)

Relaxed: Na10Cl10
Energy released: 5.8 eV, ±2%

Heated to 2200 K, 1.5 ps at each temperature: Na6Cl6, Na3Cl3 and NaCl

---

## House of single atoms of H, H16

Start (Å):
H (-1.86, 0.06, 0.04); H (-0.92, 0.08, 0.08); H (-0.05, 0.10, 0.05); H (0.64, -0.06, 0.02); H (1.48, 0.00, -0.01); H (1.84, 0.63, -0.02); H (1.87, 1.50, -0.01); H (1.75, 2.38, 0.04); H (1.22, 3.00, 0.04); H (0.64, 3.59, -0.02); H (0.03, 4.33, 0.02); H (-0.55, 3.80, -0.05); H (-1.13, 3.18, 0.08); H (-1.74, 2.49, -0.01); H (-1.84, 1.74, -0.02); H (-1.90, 0.90, 0.05)

Relaxed: 8 H2
Energy released: 349 kcal/mol, ±2%

---

## Spider of single atoms of C and H, C21H18

Start (Å):
H 1.14 -0.00 0.12
H 0.63 0.78 0.10
C -0.15 0.97 0.04
C -0.87 0.42 0.09
C -0.92 -0.44 -0.02
H -0.30 -0.89 0.04
C 0.66 -0.88 0.05
H 1.84 0.74 0.49
C 2.67 1.06 0.80
C 3.13 1.37 0.05
C 3.88 1.64 -0.75
H 0.72 1.93 0.45
H 1.11 2.66 0.72
C 1.47 3.23 0.09
H 1.69 3.97 -0.67
C -0.79 1.96 0.51
H -1.09 2.75 0.79
C -1.48 3.19 0.10
H -1.66 3.77 -0.71
H -1.81 0.76 0.38
H -2.84 1.08 0.87
H -3.30 1.40 -0.04
H -3.93 1.53 -0.71
C -1.90 -0.77 0.49
C -2.60 -1.18 0.75
C -3.18 -1.26 0.03
C -3.94 -1.68 -0.79
C -0.83 -1.75 0.57
H -1.01 -2.64 0.87
H -1.27 -3.26 -0.05
H -1.64 -3.97 -0.75
C 0.79 -1.76 0.45
H 1.10 -2.67 0.91
C 1.33 -3.31 0.07
C 1.76 -3.97 -0.68
C 1.83 -0.79 0.42
C 2.62 -1.08 0.82
C 3.29 -1.43 0.01
H 4.00 -1.53 -0.70

Relaxed: C20H10, CH3, 2 H2 and H
Energy released: 4265 kcal/mol, ±2%

Relaxed positions (Å):
H (0.85, -0.33, 0.82); H (-0.29, 2.20, -1.80); C (-1.06, 2.30, -1.04); C (-1.53, 1.10, -0.37); C (-1.01, -0.12, -0.61); H (-0.20, -0.24, -1.31); C (1.44, -1.24, 0.70); H (2.47, 1.07, 0.90); C (3.25, 0.32, 0.75); C (4.53, 0.72, 0.66); C (5.72, 1.16, 0.56); H (1.56, 3.92, 0.10); H (1.95, 3.87, 1.92); C (2.26, 3.73, 0.90); H (3.28, 3.47, 0.68); C (-1.54, 3.50, -0.77); H (-1.58, 5.29, 0.28); C (-2.02, 4.68, -0.49); H (-2.87, 5.08, -1.03); H (-2.33, 1.22, 0.35); H (-4.48, 1.12, 2.11); H (-4.40, 1.99, -1.32); H (-4.94, 1.54, -1.06); C (-1.51, -1.35, 0.03); C (-2.83, -1.47, 0.16); C (-4.11, -1.56, 0.27); C (-5.39, -1.62, 0.38); C (-0.68, -2.47, 0.43); H (-1.19, -3.42, 0.53); H (-2.55, -4.32, -1.74); H (-3.19, -3.98, -1.57); C (0.67, -2.46, 0.66); H (2.19, -5.73, 1.48); C (1.28, -3.72, 0.95); C (1.75, -4.79, 1.24); C (2.79, -1.05, 0.65); C (3.76, -2.07, 0.45); C (4.67, -2.84, 0.26); H (5.46, -3.54, 0.10)

---

## Spring of single atoms of F and Li, Li12F12

Start (Å):
Li (2.31, 1.79, 0.44); F (0.80, 2.80, 0.82); Li (-1.08, 2.77, 1.26); F (-2.61, 1.50, 1.50); Li (-2.97, -0.31, 2.07); F (-2.16, -2.03, 2.43); Li (-0.53, -2.96, 2.78); F (1.45, -2.60, 3.25); Li (2.64, -1.41, 3.61); F (2.91, 0.56, 4.00); Li (2.07, 2.17, 4.37); F (0.35, 2.87, 4.88); Li (-1.58, 2.61, 5.26); F (-2.77, 1.15, 5.57); Li (-2.83, -0.68, 6.03); F (-1.71, -2.26, 6.29); Li (-0.15, -2.97, 6.74); F (1.69, -2.51, 7.18); Li (2.84, -0.79, 7.63); F (2.80, 0.97, 7.96); Li (1.62, 2.54, 8.43); F (-0.17, 3.00, 8.71); Li (-2.00, 2.25, 9.09); F (-2.96, 0.63, 9.64)

Relaxed: Li12F12
Energy released: 278 kcal/mol, ±2%

Relaxed positions (Å):
Li (0.81, 0.15, 2.61); F (0.87, 1.89, 2.60); Li (-0.32, 3.05, 3.06); F (-1.96, 2.45, 3.43); Li (-1.88, 0.69, 3.65); F (-0.83, -0.59, 2.94); Li (-0.57, -2.19, 3.68); F (1.04, -2.88, 4.02); Li (2.13, -1.60, 4.68); F (1.98, -0.05, 3.93); Li (1.46, 1.64, 4.46); F (0.22, 3.27, 4.77); Li (-1.59, 2.69, 5.19); F (-2.01, 0.69, 5.49); Li (-1.60, -0.96, 6.18); F (-1.23, -2.44, 5.35); Li (0.45, -2.95, 5.74); F (1.60, -1.76, 6.41); Li (1.02, -0.20, 7.04); F (1.34, 1.44, 6.37); Li (0.48, 2.98, 6.51); F (-1.24, 2.90, 7.00); Li (-1.50, 1.20, 7.22); F (-0.71, -0.33, 7.60)